# Conformers, calculated (gas phase, atoms numbered as in the SMILES, hydrogens last, ±0.1 kcal/mol)

## N#C[C@@H]1CCC[C@@H](Cl)C[C@@H]1NCc1nnc2ncccc2c1O

conformer  shape                                                                                                                      ΔE (kcal/mol)
1          C9-C10-N11-C12 70°; C10-N11-C12-C13 70°; N11-C12-C13-N14 -142°; C21-C22-O23-H41 168°; hydrogen bond O23-H···N11 1.80 Å     0.00
2          C9-C10-N11-C12 62°; C10-N11-C12-C13 -92°; N11-C12-C13-N14 147°; C21-C22-O23-H41 -167°; hydrogen bond O23-H···N11 1.79 Å    0.69
3          C9-C10-N11-C12 176°; C10-N11-C12-C13 -167°; N11-C12-C13-N14 -145°; C21-C22-O23-H41 167°; hydrogen bond O23-H···N11 1.82 Å  0.94
4          C9-C10-N11-C12 71°; C10-N11-C12-C13 171°; N11-C12-C13-N14 142°; C21-C22-O23-H41 -165°; hydrogen bond O23-H···N11 1.81 Å    2.06
5          C9-C10-N11-C12 69°; C10-N11-C12-C13 -98°; N11-C12-C13-N14 158°; C21-C22-O23-H41 -171°; hydrogen bond O23-H···N11 1.82 Å    2.08

## N#C[C@@H]1CCC[C@@H](Cl)C[C@H]1NCc1nnc2ncccc2c1O

conformer  shape                                                                                                                      ΔE (kcal/mol)
1          C9-C10-N11-C12 -70°; C10-N11-C12-C13 -174°; N11-C12-C13-N14 -139°; C21-C22-O23-H41 167°; hydrogen bond O23-H···N11 1.89 Å  0.00
2          C9-C10-N11-C12 83°; C10-N11-C12-C13 -71°; N11-C12-C13-N14 128°; C21-C22-O23-H41 -160°; hydrogen bond O23-H···N11 1.92 Å    1.09
3          C9-C10-N11-C12 -58°; C10-N11-C12-C13 -65°; N11-C12-C13-N14 135°; C21-C22-O23-H41 -165°; hydrogen bond O23-H···N11 1.89 Å   1.82
4          C9-C10-N11-C12 65°; C10-N11-C12-C13 -97°; N11-C12-C13-N14 153°; C21-C22-O23-H41 -170°; hydrogen bond O23-H···N11 1.77 Å    2.48
5          C9-C10-N11-C12 -65°; C10-N11-C12-C13 -170°; N11-C12-C13-N14 -141°; C21-C22-O23-H41 166°; hydrogen bond O23-H···N11 1.87 Å  3.05

## N#C[C@@H]1CCC[C@H](Cl)C[C@H]1NCc1nnc2ncccc2c1O

conformer  shape                                                                                                                     ΔE (kcal/mol)
1          C9-C10-N11-C12 -64°; C10-N11-C12-C13 93°; N11-C12-C13-N14 -146°; C21-C22-O23-H41 167°; hydrogen bond O23-H···N11 1.81 Å   0.00
2          C9-C10-N11-C12 48°; C10-N11-C12-C13 81°; N11-C12-C13-N14 -128°; C21-C22-O23-H41 155°; hydrogen bond O23-H···N11 1.96 Å    1.61
3          C9-C10-N11-C12 -60°; C10-N11-C12-C13 -67°; N11-C12-C13-N14 133°; C21-C22-O23-H41 -161°; hydrogen bond O23-H···N11 1.94 Å  2.16
4          C9-C10-N11-C12 68°; C10-N11-C12-C13 -87°; N11-C12-C13-N14 141°; C21-C22-O23-H41 -164°; hydrogen bond O23-H···N11 1.83 Å   2.76
5          C9-C10-N11-C12 -62°; C10-N11-C12-C13 -68°; N11-C12-C13-N14 137°; C21-C22-O23-H41 -166°; hydrogen bond O23-H···N11 1.89 Å  2.80

## N#C[C@@H]1CCC[C@@H](Cl)S1

conformer  shape                                 ΔE (kcal/mol)
1          C2 on C3 equatorial; Cl8 on C7 axial  0.00
2          C2 on C3 axial; Cl8 on C7 equatorial  0.28
3          differs in other angles               5.26
4          differs in other angles               5.73
5          differs in other angles               6.69

## N#C[C@@H]1CCC[C@H](Cl)S1

conformer  shape                                      ΔE (kcal/mol)
1          C2 on C3 equatorial; Cl8 on C7 equatorial  0.00
2          differs in other angles                    2.93
3          differs in other angles                    3.51

## N#C[C@@H]1CCC[C@@H](/N=C\[C@@H]2S[C@@H]3CCC[C@@H]3[C@H]3CCC[C@H]32)C1

conformer  shape                                                                                                                                                                                ΔE (kcal/mol)
1          C6-C7-N8-C9 -155°; N8-C9-C10-S11 -117°; C2 on C3 equatorial; N8 on C7 axial; C9 on C10 equatorial; C13 on C12 equatorial; C15 on C16 axial; C18 on C17 axial; C20 on C21 equatorial  0.00
2          C6-C7-N8-C9 -154°; N8-C9-C10-S11 -128°                                                                                                                                               0.10
3          C6-C7-N8-C9 -122°; N8-C9-C10-S11 63°; C2 on C3 equatorial; N8 on C7 axial; C9 on C10 equatorial; C13 on C12 equatorial; C15 on C16 axial; C18 on C17 axial; C20 on C21 equatorial    2.18
4          C6-C7-N8-C9 -89°; N8-C9-C10-S11 -93°                                                                                                                                                 5.13
5          C6-C7-N8-C9 -143°; N8-C9-C10-S11 -141°                                                                                                                                               7.29